Tautomers (computed, gas phase, 298.15 K, from a machine-learned potential, ±0.6 kcal/mol)

| tautomer A | tautomer B | ΔH (A to B) (kcal/mol) | ΔG (A to B) (kcal/mol) |
| --- | --- | --- | --- |
| C=C(O)c1ccc(NC(C)=O)cn1 | CC(=O)Nc1ccc(C(C)=O)nc1 | -8.9 | -9.7 |
| CC(=O)N=C1C=CC(=C(C)O)N=C1 | CC(=O)Nc1ccc(C(C)=O)nc1 | -25.7 | -26.3 |
| C=C(O)N=C1C=CC(C(C)=O)N=C1 | CC(=O)Nc1ccc(C(C)=O)nc1 | -51.8 | -52.8 |
| C=C(O)C1C=CC(=NC(C)=O)C=N1 | CC(=O)Nc1ccc(C(C)=O)nc1 | -46.7 | -47.4 |
| C=C(O)NC1=CNC(=C(C)C)C=C1 | CC(=O)Nc1ccc(C(C)C)nc1 | -48.5 | -48.0 |
| CC(=O)NC1=CNC(=C(C)C)C=C1 | CC(=O)Nc1ccc(C(C)C)nc1 | -23.9 | -23.0 |
| CC(O)=NC1=CNC(=C(C)C)C=C1 | CC(=O)Nc1ccc(C(C)C)nc1 | -34.9 | -34.5 |
| C=C(O)Nc1ccc(C(C)C)nc1 | CC(=O)Nc1ccc(C(C)C)nc1 | -24.9 | -25.5 |
| C=C(O)Nc1ccc(C(F)(F)F)nc1 | CC(=O)Nc1ccc(C(F)(F)F)nc1 | -24.1 | -24.8 |
| CC(O)=Nc1ccc(C(F)(F)F)nc1 | CC(=O)Nc1ccc(C(F)(F)F)nc1 | -9.8 | -10.2 |
| C=C(O)N=C1C=CC(C(=N)O)C=N1 | CC(=O)Nc1ccc(C(N)=O)cn1 | -61.0 | -62.3 |
| C=C(O)Nc1ccc(C(=N)O)cn1 | CC(=O)Nc1ccc(C(N)=O)cn1 | -32.6 | -33.8 |
| CC(=O)N=C1C=CC(C(=N)O)C=N1 | CC(=O)Nc1ccc(C(N)=O)cn1 | -48.6 | -48.7 |
| C=C(O)N=c1ccc(C(=N)O)c[nH]1 | CC(=O)Nc1ccc(C(N)=O)cn1 | -44.0 | -45.2 |